Computed tautomeric equilibria (gas phase, 298.15 K, machine-learned potential, ±1.5 kJ/mol)

tautomer A	tautomer B	ΔH (A to B) (kJ/mol)	ΔG (A to B) (kJ/mol)	B at equilibrium (%)
N#CCc1c[nH]cn1	N#CCc1cnc[nH]1	12.7	12.4	<1
N#Cc1ccc(-c2c[nH]cn2)cc1	N#Cc1ccc(-c2cnc[nH]2)cc1	9.9	9.4	2
N#Cc1c[nH]cn1	N#Cc1cnc[nH]1	3.0	2.8	25